Calculated geometry and vibrations of CC(=O)[C@H]1CC[C@]2(/C=N/c3nnn[nH]3)CCCC[C@@H]2O1, C13H19N5O2 (isolated molecules, Å, at the energy minimum):

Frequencies (harmonic, cm-1): 26, 27, 36, 74, 84, 102, 141, 150, 163, 179, 196, 226, 247, 268, 314, 320, 347, 361, 398, 437, 454, 462, 485, 522, 540, 559, 588, 597, 605, 647, 729, 735, 752, 802, 813, 840, 866, 879, 897, 913, 945, 962, 987, 1005, 1011, 1015, 1022, 1034, 1062, 1071, 1080, 1083, 1085, 1107, 1122, 1132, 1141, 1148, 1173, 1204, 1238, 1250, 1257, 1271, 1276, 1301, 1323, 1332, 1351, 1353, 1359, 1368, 1373, 1378, 1386, 1392, 1395, 1400, 1406, 1418, 1465, 1466, 1475, 1483, 1488, 1494, 1497, 1502, 1513, 1574, 1692, 1773, 3012, 3024, 3027, 3031, 3038, 3050, 3052, 3054, 3057, 3062, 3073, 3086, 3090, 3098, 3102, 3113, 3123, 3168, 3668
Zero-point energy: 204.9 kcal/mol
Entropy at 298.15 K (vibrations below 60 cm^-1 counted as 60): 568.0 J/(mol K)
Rotational constants (GHz): 0.424, 0.246, 0.177

39
C13H19N5O2
C 0.886 2.835 -2.498
C 1.894 1.754 -2.236
O 3.069 1.869 -2.504
C 1.419 0.480 -1.557
C 1.883 0.488 -0.103
C 1.285 -0.686 0.665
C -0.230 -0.762 0.467
C -0.933 0.395 1.116
N -0.393 1.108 2.027
C -1.203 2.075 2.605
N -2.513 2.193 2.623
N -2.771 3.312 3.347
N -1.679 3.863 3.763
N -0.681 3.090 3.308
C -0.841 -2.024 1.116
C -0.506 -3.312 0.373
C -0.914 -3.213 -1.091
C -0.216 -2.029 -1.752
C -0.569 -0.734 -1.032
O 0.004 0.415 -1.650
H 0.346 3.074 -1.582
H 1.394 3.712 -2.886
H 0.143 2.477 -3.209
H 1.880 -0.355 -2.092
H 2.972 0.456 -0.087
H 1.569 1.425 0.361
H 1.502 -0.589 1.728
H 1.740 -1.616 0.322
H -1.968 0.570 0.810
H 0.281 3.303 3.502
H -0.506 -2.071 2.154
H -1.930 -1.912 1.142
H 0.564 -3.519 0.438
H -1.016 -4.145 0.857
H -0.670 -4.134 -1.621
H -1.999 -3.084 -1.159
H 0.862 -2.202 -1.733
H -0.508 -1.928 -2.797
H -1.647 -0.582 -1.136